## Bond dissociation enthalpies of N#Cc1cnc(S)cn1 (calculated, isolated molecules, 298.15 K, ±0.5 kcal/mol)

bond: radicals formed | bond dissociation enthalpy (kcal/mol)
- C-C: [C]#N + Sc1cn[c]cn1 | 126.3
- C-S: N#Cc1cn[c]cn1 + [SH] | 85.9
- C-H: N#Cc1[c]nc(S)cn1 + [H] | 109.3
- S-H: N#Cc1cnc([S])cn1 + [H] | 87.2
- C-H: N#Cc1cnc(S)[c]n1 + [H] | 108.0